Calculated enthalpies of homolysis (isolated molecules, 298.15 K, machine-learned potential, ±1.9 kJ/mol)

CC(C)CN=CCC#N

bond: radicals formed, enthalpy of homolysis (kJ/mol)
- C-C: methyl radical ([CH3]) + C[CH]CN=CCC#N, 375
- C-C: isopropyl radical (C[CH]C) + [CH2]N=CCC#N, 324
- C-N: [CH2]C(C)C + [N]=CCC#N, 328
- C-C: [CH]=NCC(C)C + [CH2]C#N, 343
- C-C: [CH2]C=NCC(C)C + [C]#N, 452
- C-H: [CH2]C(C)CN=CCC#N + hydrogen atom ([H]), 426
- C-H: C[C](C)CN=CCC#N + hydrogen atom ([H]), 409
- C-H: CC(C)[CH]N=CCC#N + hydrogen atom ([H]), 365
- C-H: CC(C)CN=[C]CC#N + hydrogen atom ([H]), 413
- C-H: CC(C)CN=C[CH]C#N + hydrogen atom ([H]), 353

CC(C)CN=CCC=O

- C-C: methyl radical ([CH3]) + C[CH]CN=CCC=O, 375
- C-C: isopropyl radical (C[CH]C) + [CH2]N=CCC=O, 324
- C-N: [CH2]C(C)C + [N]=CCC=O, 322
- C-C: [CH]=NCC(C)C + [CH2]C=O, 345
- C-C: [CH2]C=NCC(C)C + formyl radical ([CH]=O), 300
- C-H: [CH2]C(C)CN=CCC=O + hydrogen atom ([H]), 428
- C-H: C[C](C)CN=CCC=O + hydrogen atom ([H]), 410
- C-H: CC(C)[CH]N=CCC=O + hydrogen atom ([H]), 364
- C-H: CC(C)CN=[C]CC=O + hydrogen atom ([H]), 406
- C-H: CC(C)CN=C[CH]C=O + hydrogen atom ([H]), 354
- C-H: CC(C)CN=CC[C]=O + hydrogen atom ([H]), 375

CC(C)CN=CCS

- C-C: methyl radical ([CH3]) + C[CH]CN=CCS, 373
- C-C: isopropyl radical (C[CH]C) + [CH2]N=CCS, 320
- C-N: [CH2]C(C)C + [N]=CCS, 321
- C-C: [CH]=NCC(C)C + [CH2]S, 351
- C-S: [CH2]C=NCC(C)C + sulfanyl radical ([SH]), 266
- C-H: [CH2]C(C)CN=CCS + hydrogen atom ([H]), 426
- C-H: C[C](C)CN=CCS + hydrogen atom ([H]), 409
- C-H: CC(C)[CH]N=CCS + hydrogen atom ([H]), 362
- C-H: CC(C)CN=[C]CS + hydrogen atom ([H]), 411
- C-H: CC(C)CN=C[CH]S + hydrogen atom ([H]), 353
- S-H: CC(C)CN=CC[S] + hydrogen atom ([H]), 365

CC=NCC

- C-C: methyl radical ([CH3]) + [CH]=NCC, 379
- C-N: CC=[N] + ethyl radical ([CH2]C), 313
- C-C: [CH2]N=CC + methyl radical ([CH3]), 329
- C-H: [CH2]C=NCC + hydrogen atom ([H]), 381
- C-H: C[C]=NCC + hydrogen atom ([H]), 405
- C-H: C[CH]N=CC + hydrogen atom ([H]), 360
- C-H: [CH2]CN=CC + hydrogen atom ([H]), 427

CC=NCC(=O)OC

- C-C: methyl radical ([CH3]) + [CH]=NCC(=O)OC, 384
- C-N: CC=[N] + [CH2]C(=O)OC, 288
- C-C: [CH2]N=CC + CO[C]=O, 334
- C-O: CC=NC[C]=O + methoxy radical (C[O]), 418
- C-O: CC=NCC([O])=O + methyl radical ([CH3]), 367
- C-H: [CH2]C=NCC(=O)OC + hydrogen atom ([H]), 383
- C-H: C[C]=NCC(=O)OC + hydrogen atom ([H]), 407
- C-H: CC=N[CH]C(=O)OC + hydrogen atom ([H]), 353
- C-H: [CH2]OC(=O)CN=CC + hydrogen atom ([H]), 418

CC=NCC(C)=O

- C-C: methyl radical ([CH3]) + [CH]=NCC(C)=O, 385
- C-N: CC=[N] + [CH2]C(C)=O, 287
- C-C: [CH2]N=CC + acetyl radical (C[C]=O), 298
- C-C: CC=NC[C]=O + methyl radical ([CH3]), 359
- C-H: [CH2]C=NCC(C)=O + hydrogen atom ([H]), 380
- C-H: C[C]=NCC(C)=O + hydrogen atom ([H]), 408
- C-H: CC=N[CH]C(C)=O + hydrogen atom ([H]), 341
- C-H: [CH2]C(=O)CN=CC + hydrogen atom ([H]), 401